Computed isomers (isolated molecules, 298.15 K)

**C10H18N4O2 (±3 kJ/mol)**

isomer	enthalpy above the lowest of these (kJ/mol)
CC(C)[C@H]1CC[C@H](N(C#N)C[N+](=O)[O-])NC1	323
CC[C@H](O)[C@@H](NN)[C@@]1(C)CNc2oncc21	306
N[C@H](N[C@@]1(O)CCCNCC1)c1cnoc1	195
C[C@H](CC(N)=O)NCc1cc(CCO)n[nH]1	0

**C6H11NO (±0.8 kJ/mol)**

isomer	enthalpy above the lowest of these (kJ/mol)
CC/N=C\CC(C)=O	16
CC/N=C/CC(C)=O	0

**C9H16O3Si (±1 kJ/mol)**

isomer	enthalpy above the lowest of these (kJ/mol)
C[Si](C)(C)CC(=O)/C=C/CC(=O)O	3
C[Si](C)(C)CC(=O)/C=C\CC(=O)O	0